Reaction enthalpies from bond strengths, calculated (isolated molecules, 298.15 K, bond dissociation enthalpies in kJ/mol, machine-learned potential, ±2 kJ/mol)

C#CCC(=O)N(C)CN + hydrogen chloride, Cl → NCl + C#CCC(=O)N(C)C: ΔH 129.7 kJ/mol
  broken: N-C in C#CCC(=O)N(C)CN 346.9, Cl-H in hydrogen chloride, Cl 431.1
  formed: N-Cl in NCl 256.4, C-H in C#CCC(=O)N(C)C 391.9